Calculated conformers (isolated molecules, atoms numbered as in the SMILES, hydrogens last, ±0.004 eV)

OB(O)CC(=S)Br

conformer: shape | relative energy (eV)
1: H8-O1-B2-O3 -179°; O1-B2-O3-H9 1°; O1-B2-C4-C5 40°; B2-C4-C5-S6 -72° | 0.000
2: H8-O1-B2-O3 -1°; O1-B2-O3-H9 178°; O1-B2-C4-C5 143°; B2-C4-C5-S6 -104° | 0.006
3: H8-O1-B2-O3 178°; O1-B2-O3-H9 179°; O1-B2-C4-C5 139°; B2-C4-C5-S6 77° | 0.113
4: H8-O1-B2-O3 2°; O1-B2-O3-H9 2°; O1-B2-C4-C5 -160°; B2-C4-C5-S6 -104° | 0.173

OB(O)CC(=S)S

1: H8-O1-B2-O3 1°; O1-B2-O3-H9 -180°; O1-B2-C4-C5 -144°; B2-C4-C5-S6 -61°; C4-C5-S7-H12 -178° | 0.000
2: H8-O1-B2-O3 -1°; O1-B2-O3-H9 180°; O1-B2-C4-C5 142°; B2-C4-C5-S6 70°; C4-C5-S7-H12 -3° | 0.060
3: H8-O1-B2-O3 0°; O1-B2-O3-H9 -180°; O1-B2-C4-C5 163°; B2-C4-C5-S6 -101°; C4-C5-S7-H12 8° | 0.139

OB(O)CC=S

1: H7-O1-B2-O3 -1°; O1-B2-O3-H8 -180°; O1-B2-C4-C5 141°; B2-C4-C5-S6 62° | 0.000
2: H7-O1-B2-O3 -179°; O1-B2-O3-H8 0°; O1-B2-C4-C5 -151°; B2-C4-C5-S6 116° | 0.093
3: H7-O1-B2-O3 180°; O1-B2-O3-H8 179°; O1-B2-C4-C5 -42°; B2-C4-C5-S6 67° | 0.123

OC(=S)CCl

1: H6-O1-C2-S3 2°; O1-C2-C4-Cl5 64° | 0.000
2: H6-O1-C2-S3 180°; O1-C2-C4-Cl5 1° | 0.071

OCC(=S)B(O)O

1: H8-O1-C2-C3 61°; O1-C2-C3-S4 137°; C2-C3-B5-O6 177°; C3-B5-O6-H11 1°; C3-B5-O7-H12 -178°; hydrogen bond O1-H···O7 2.09 Å | 0.000
2: H8-O1-C2-C3 -78°; O1-C2-C3-S4 148°; C2-C3-B5-O6 -171°; C3-B5-O6-H11 -1°; C3-B5-O7-H12 5°; hydrogen bond O7-H···O1 1.94 Å | 0.039
3: H8-O1-C2-C3 -174°; O1-C2-C3-S4 -158°; C2-C3-B5-O6 -7°; C3-B5-O6-H11 -5°; C3-B5-O7-H12 1°; hydrogen bond O6-H···O1 1.88 Å | 0.058
4: H8-O1-C2-C3 -67°; O1-C2-C3-S4 105°; C2-C3-B5-O6 -14°; C3-B5-O6-H11 -179°; C3-B5-O7-H12 2° | 0.102

OCC(=S)CCF

1: H8-O1-C2-C3 1°; O1-C2-C3-S4 0°; C2-C3-C5-C6 102°; C3-C5-C6-F7 -63° | 0.000
2: H8-O1-C2-C3 -71°; O1-C2-C3-S4 125°; C2-C3-C5-C6 -101°; C3-C5-C6-F7 61° | 0.160
3: H8-O1-C2-C3 -78°; O1-C2-C3-S4 139°; C2-C3-C5-C6 -47°; C3-C5-C6-F7 -58° | 0.163
4: H8-O1-C2-C3 80°; O1-C2-C3-S4 106°; C2-C3-C5-C6 60°; C3-C5-C6-F7 -75° | 0.212
5: H8-O1-C2-C3 -66°; O1-C2-C3-S4 88°; C2-C3-C5-C6 62°; C3-C5-C6-F7 -178° | 0.220